# Vibrations (calculated, isolated molecules, harmonic)

## C=Cc1nsc(C=O)c1C(F)(F)CCl, C8H6ClF2NOS

Harmonic vibrations (cm^-1): 29, 50, 65, 99, 116, 152, 170, 188, 230, 240, 275, 310, 326, 368, 381, 422, 510, 557, 582, 601, 639, 675, 688, 791, 819, 870, 886, 916, 967, 1000, 1002, 1017, 1092, 1104, 1142, 1199, 1235, 1283, 1321, 1339, 1388, 1407, 1428, 1475, 1476, 1572, 1675, 1728, 3060, 3100, 3161, 3172, 3215, 3260
Zero-point energy: 81.2 kcal/mol
Entropy at 298.15 K (vibrations below 60 cm^-1 counted as 60): 491.4 J/(mol K)
Rotational constants (GHz): 0.584, 0.558, 0.369

## C=Cc1nsc(CC(=O)C(C)(C)C)n1, C10H14N2OS

Harmonic vibrations (cm^-1): 19, 42, 66, 99, 110, 171, 186, 196, 216, 235, 264, 285, 304, 310, 340, 358, 369, 444, 460, 516, 574, 587, 614, 628, 660, 708, 798, 813, 850, 874, 927, 955, 957, 961, 968, 985, 1020, 1029, 1046, 1055, 1092, 1195, 1225, 1248, 1268, 1290, 1309, 1363, 1368, 1401, 1407, 1408, 1433, 1438, 1486, 1491, 1492, 1493, 1509, 1514, 1527, 1533, 1684, 1758, 3034, 3035, 3039, 3044, 3104, 3111, 3114, 3118, 3120, 3120, 3138, 3160, 3199, 3258
Zero-point energy: 142.3 kcal/mol
Entropy at 298.15 K (vibrations below 60 cm^-1 counted as 60): 506.5 J/(mol K)
Rotational constants (GHz): 1.487, 0.298, 0.264

## C=Cc1nsc(N[C@H](O[C@@H](C)B(O)O)c2c[nH]c(C(F)(F)F)n2)n1, C11H13BF3N5O3S

Harmonic vibrations (cm^-1): 14, 27, 27, 33, 44, 69, 71, 95, 109, 113, 120, 147, 169, 195, 204, 222, 224, 239, 268, 291, 300, 328, 346, 390, 400, 411, 435, 460, 494, 525, 551, 553, 565, 576, 590, 600, 611, 626, 643, 658, 679, 706, 746, 754, 760, 777, 790, 806, 830, 872, 896, 931, 966, 985, 1003, 1008, 1022, 1025, 1030, 1067, 1078, 1109, 1112, 1131, 1155, 1169, 1177, 1206, 1225, 1244, 1272, 1279, 1315, 1329, 1341, 1361, 1380, 1394, 1401, 1418, 1419, 1436, 1451, 1496, 1501, 1508, 1514, 1546, 1576, 1584, 1618, 1687, 2992, 3034, 3043, 3122, 3133, 3165, 3197, 3264, 3280, 3453, 3585, 3665, 3850
Zero-point energy: 166.7 kcal/mol
Entropy at 298.15 K (vibrations below 60 cm^-1 counted as 60): 668.0 J/(mol K)
Rotational constants (GHz): 0.326, 0.121, 0.096

## C=Cc1nsc(Nc2nnnn2C(=O)O[C@H]2CCNC[C@H]2C)n1, C12H16N8O2S

Harmonic vibrations (cm^-1): 15, 28, 44, 49, 52, 83, 94, 112, 131, 143, 162, 172, 210, 217, 221, 248, 280, 303, 324, 339, 348, 354, 407, 436, 444, 459, 504, 523, 557, 577, 594, 626, 626, 664, 684, 688, 716, 735, 782, 786, 794, 813, 837, 841, 881, 896, 909, 917, 940, 958, 988, 995, 1013, 1015, 1019, 1043, 1062, 1093, 1097, 1132, 1137, 1149, 1164, 1178, 1213, 1217, 1247, 1284, 1310, 1310, 1313, 1327, 1346, 1369, 1374, 1378, 1382, 1384, 1404, 1416, 1419, 1432, 1442, 1481, 1488, 1500, 1505, 1507, 1513, 1519, 1527, 1584, 1658, 1684, 1796, 2960, 2964, 3039, 3044, 3055, 3086, 3094, 3096, 3108, 3114, 3123, 3161, 3201, 3259, 3543, 3570
Zero-point energy: 190.6 kcal/mol
Entropy at 298.15 K (vibrations below 60 cm^-1 counted as 60): 626.5 J/(mol K)
Rotational constants (GHz): 0.595, 0.099, 0.091

## C=Cc1nsc(OC(=O)n2nccc2C(=O)OC)n1, C10H8N4O4S

Harmonic vibrations (cm^-1): 20, 37, 40, 65, 86, 94, 115, 139, 145, 158, 177, 209, 232, 243, 294, 337, 345, 372, 383, 455, 478, 557, 563, 615, 630, 644, 659, 680, 735, 762, 776, 796, 814, 840, 844, 886, 918, 930, 964, 979, 1000, 1017, 1048, 1058, 1091, 1184, 1192, 1201, 1228, 1251, 1286, 1310, 1335, 1366, 1376, 1410, 1425, 1475, 1496, 1497, 1505, 1507, 1563, 1610, 1683, 1795, 1820, 3071, 3156, 3161, 3190, 3201, 3258, 3260, 3281
Zero-point energy: 116.3 kcal/mol
Entropy at 298.15 K (vibrations below 60 cm^-1 counted as 60): 562.7 J/(mol K)
Rotational constants (GHz): 0.753, 0.183, 0.154

## C=Cc1nsc(SCF)n1, C5H5FN2S2

Harmonic vibrations (cm^-1): 30, 63, 104, 143, 178, 242, 278, 290, 403, 435, 475, 545, 599, 625, 721, 745, 792, 834, 952, 962, 963, 1017, 1049, 1058, 1079, 1280, 1309, 1351, 1360, 1402, 1463, 1475, 1507, 1682, 3087, 3163, 3167, 3204, 3261
Zero-point energy: 61.9 kcal/mol
Entropy at 298.15 K (vibrations below 60 cm^-1 counted as 60): 418.3 J/(mol K)
Rotational constants (GHz): 1.378, 0.756, 0.511